Bond lengths and angles, calculated (gas phase, atoms numbered as in the SMILES, hydrogens last):

**C[C@@H]([C@H]1CCCN1)N(/C=N\O)S(=O)(=O)c1cc2nonc2nn1**

| bond | length (Å) |
| --- | --- |
| C1-C2 | 1.519 |
| C2-C3 | 1.531 |
| C3-C4 | 1.547 |
| C4-C5 | 1.529 |
| C5-C6 | 1.526 |
| C6-N7 | 1.469 |
| C2-N8 | 1.491 |
| N8-C9 | 1.410 |
| C9=N10 | 1.274 |
| N10-O11 | 1.398 |
| N8-S12 | 1.627 |
| S12=O13 | 1.421 |
| S12=O14 | 1.426 |
| S12-C15 | 1.774 |
| C15:C16 | 1.359 |
| C16:C17 | 1.414 |
| C17:N18 | 1.317 |
| N18:O19 | 1.373 |
| O19:N20 | 1.353 |
| N20:C21 | 1.319 |
| C21:N22 | 1.372 |
| N22:N23 | 1.283 |
| N7-C3 | 1.481 |
| N23:C15 | 1.389 |
| C21:C17 | 1.414 |

| angle | value (degrees) |
| --- | --- |
| C1-C2-C3 | 114.6 |
| C1-C2-N8 | 108.7 |
| C3-C2-N8 | 111.1 |
| C2-C3-C4 | 112.0 |
| C2-C3-N7 | 111.9 |
| C4-C3-N7 | 107.0 |
| C3-C4-C5 | 104.4 |
| C4-C5-C6 | 102.0 |
| C5-C6-N7 | 105.3 |
| C6-N7-C3 | 106.6 |
| C2-N8-C9 | 118.0 |
| C2-N8-S12 | 118.9 |
| C9-N8-S12 | 121.9 |
| N8-C9-N10 | 128.0 |

**C[C@@H](C1C[C@@H]2CCCCC[C@H]2C1)[C@@H]1CCCNC1**

| bond | length (Å) |
| --- | --- |
| C1-C2 | 1.529 |
| C2-C3 | 1.529 |
| C3-C4 | 1.538 |
| C4-C5 | 1.548 |
| C5-C6 | 1.526 |
| C6-C7 | 1.533 |
| C7-C8 | 1.532 |
| C8-C9 | 1.530 |
| C9-C10 | 1.526 |
| C10-C11 | 1.523 |
| C11-C12 | 1.526 |
| C2-C13 | 1.538 |
| C13-C14 | 1.529 |
| C14-C15 | 1.526 |
| C15-C16 | 1.520 |
| C16-N17 | 1.458 |
| N17-C18 | 1.460 |
| C12-C3 | 1.528 |
| C18-C13 | 1.526 |
| C11-C5 | 1.541 |

| angle | value (degrees) |
| --- | --- |
| C1-C2-C3 | 110.8 |
| C1-C2-C13 | 113.3 |
| C3-C2-C13 | 112.1 |
| C2-C3-C4 | 114.2 |
| C2-C3-C12 | 114.8 |
| C4-C3-C12 | 102.7 |
| C3-C4-C5 | 106.5 |
| C4-C5-C6 | 112.9 |
| C4-C5-C11 | 105.8 |
| C6-C5-C11 | 114.4 |
| C5-C6-C7 | 115.3 |
| C6-C7-C8 | 115.7 |
| C7-C8-C9 | 113.4 |
| C8-C9-C10 | 115.9 |